**Proton affinities (computed, isolated molecules, 298.15 K, ±0.5 kcal/mol)**

CN1CCOC(S(C)(=O)=O)C1:

ion formed	atom	proton affinity (kcal/mol)
C[NH+]1CCOC(S(C)(=O)=O)C1	N	221.0
CN1CC[OH+]C(S(C)(=O)=O)C1	O	193.3

CN1CCOCC1:

ion formed	atom	proton affinity (kcal/mol)
C[NH+]1CCOCC1	N	225.4
CN1CC[OH+]CC1	O	195.8

COC(=O)C1CN(C(=O)OC)CCO1:

ion formed	atom	proton affinity (kcal/mol)
COC(=O)C1CN(C(=[OH+])OC)CCO1	O	218.3
COC(=O)C1CN(C(=O)OC)CC[OH+]1	O	199.6
COC(=O)C1CN(C(=O)[OH+]C)CCO1	O	182.5

COC(=O)C1CN(C(N)=O)CCO1:

ion formed	atom	proton affinity (kcal/mol)
COC(=O)C1CN(C(N)=[OH+])CCO1	O	226.2
COC(=[OH+])C1CN(C(N)=O)CCO1	O	212.1

COC(=O)C1CN(C=O)CCO1:

ion formed	atom	proton affinity (kcal/mol)
COC(=O)C1CN(C=[OH+])CCO1	O	210.7
COC(=[OH+])C1CN(C=O)CCO1	O	202.1
COC(=O)C1CN(C=O)CC[OH+]1	O	196.6
C[OH+]C(=O)C1CN(C=O)CCO1	O	186.4

COC(=O)C1CN(CN)CCO1:

ion formed	atom	proton affinity (kcal/mol)
COC(=O)C1C[NH+](CN)CCO1	N	229.3
COC(=[OH+])C1CN(CN)CCO1	O	209.9
COC(=O)C1CN(CN)CC[OH+]1	O	204.8

COC(=O)C1CN(CO)CCO1:

ion formed	atom	proton affinity (kcal/mol)
COC(=O)C1C[NH+](CO)CCO1	N	224.5
COC(=[OH+])C1CN(CO)CCO1	O	208.8
COC(=O)C1CN(CO)CC[OH+]1	O	203.2

COC(=O)C1CN(Cc2ccccc2)CCO1:

ion formed	atom	proton affinity (kcal/mol)
COC(=O)C1CN(Cc2ccccc2)CC[OH+]1	O	203.4

COC(=O)C1CN(Cl)CCO1:

ion formed	atom	proton affinity (kcal/mol)
COC(=[OH+])C1CN(Cl)CCO1	O	202.6
COC(=O)C1CN(Cl)CC[OH+]1	O	195.6
C[OH+]C(=O)C1CN(Cl)CCO1	O	183.8

COC(=O)C1CN(F)CCO1:

ion formed	atom	proton affinity (kcal/mol)
COC(=O)C1C[NH+](F)CCO1	N	204.4
COC(=[OH+])C1CN(F)CCO1	O	203.0
COC(=O)C1CN(F)CC[OH+]1	O	195.6
C[OH+]C(=O)C1CN(F)CCO1	O	184.1

COC(=O)C1CN(O)CCO1:

ion formed	atom	proton affinity (kcal/mol)
COC(=O)C1C[NH+](O)CCO1	N	220.8
COC(=[OH+])C1CN(O)CCO1	O	206.6
COC(=O)C1CN(O)CC[OH+]1	O	201.4
C[OH+]C(=O)C1CN(O)CCO1	O	188.8

COC(=O)C1CN(OC(C)=O)CCO1:

ion formed	atom	proton affinity (kcal/mol)
COC(=O)C1C[NH+](OC(C)=O)CCO1	N	218.4
COC(=O)C1CN(OC(C)=[OH+])CCO1	O	208.6
COC(=O)C1CN(OC(C)=O)CC[OH+]1	O	198.6
C[OH+]C(=O)C1CN(OC(C)=O)CCO1	O	185.9